## Geometry and vibrations, computed (gas phase, Å, at the energy minimum)

### Cc1cccc(C(=O)N[C@@H]2SC[C@H]2O)c1, C11H13NO2S

Frequencies (harmonic, cm-1): 27, 29, 46, 76, 87, 120, 172, 193, 215, 231, 274, 363, 372, 392, 418, 447, 480, 491, 508, 534, 570, 589, 674, 698, 717, 752, 761, 818, 858, 882, 917, 942, 957, 973, 998, 1015, 1019, 1041, 1068, 1114, 1120, 1126, 1129, 1172, 1189, 1191, 1220, 1241, 1281, 1297, 1314, 1342, 1347, 1392, 1420, 1431, 1455, 1492, 1496, 1502, 1518, 1533, 1632, 1658, 1705, 3014, 3042, 3082, 3094, 3108, 3134, 3165, 3174, 3185, 3192, 3204, 3634, 3725
Zero-point energy: 141.2 kcal/mol
Entropy at 298.15 K (vibrations below 60 cm^-1 counted as 60): 506.8 J/(mol K)
Rotational constants (GHz): 1.291, 0.249, 0.218

28
C11H13NO2S
H 1.2465 4.4763 1.1783
H 0.6249 -1.3392 1.4277
C 0.8780 2.5254 1.9813
H 0.3757 0.5153 2.5299
H -0.7337 -5.3857 -0.4740
H -0.2912 3.9370 -2.2005
H -0.0065 5.1931 -0.9936
H 0.6111 -2.7530 -1.2071
C -0.1549 1.9174 -0.5199
H -1.7021 -2.9012 0.7314
C 0.3436 3.1942 -0.2870
O -1.4415 -0.5854 -0.7943
H 0.9949 -5.1369 -0.8660
C 0.3871 1.2480 1.7346
C -0.2774 -3.2944 -0.8645
C 0.3462 4.2346 -1.3711
S 0.3438 -4.1120 1.3111
H -0.5761 1.6559 -1.4813
C 0.1092 -4.7026 -0.4151
H 1.2656 2.7736 2.9589
O -1.3042 -3.2760 -1.8088
C -0.6561 -0.4086 0.1320
C -0.1257 0.9417 0.4760
H 1.3544 4.3846 -1.7588
C -0.6361 -2.7799 0.5405
C 0.8608 3.4850 0.9777
N -0.2178 -1.4457 0.8901
H -1.6187 -2.3617 -1.8276

### Cc1cccc(C(=O)Nc2cc(SCN)nnn2)c1, C12H13N5OS

Frequencies (harmonic, cm-1): 7, 23, 26, 44, 58, 84, 116, 137, 146, 178, 196, 212, 233, 241, 298, 358, 372, 388, 408, 423, 448, 455, 470, 517, 535, 606, 625, 641, 647, 692, 697, 749, 765, 791, 816, 826, 838, 857, 909, 914, 941, 943, 970, 998, 1001, 1016, 1020, 1062, 1067, 1107, 1125, 1130, 1141, 1168, 1195, 1213, 1232, 1290, 1314, 1316, 1340, 1348, 1369, 1394, 1420, 1460, 1465, 1498, 1503, 1516, 1528, 1560, 1617, 1634, 1657, 1663, 1751, 3043, 3085, 3111, 3133, 3155, 3177, 3183, 3193, 3205, 3252, 3522, 3614, 3616
Zero-point energy: 154.4 kcal/mol
Entropy at 298.15 K (vibrations below 60 cm^-1 counted as 60): 575.3 J/(mol K)
Rotational constants (GHz): 1.131, 0.122, 0.112

32
C12H13N5OS
C 3.7821 -0.6239 3.2891
C 2.4960 -0.5754 3.8300
H 4.6351 -0.6835 3.9525
O -0.7163 -0.6989 1.1251
H 1.4979 0.5152 -0.7701
H -3.6464 2.1107 -4.5937
S -4.0756 -0.2280 -2.7109
H 0.4024 -0.4577 3.3379
N -4.5681 1.7063 -4.6848
C 2.2840 -0.6392 5.3158
C 1.6049 -0.4522 1.5783
C 2.8953 -0.5136 1.0529
H 3.0674 -0.5271 -0.0149
N -1.8449 0.8309 -3.6967
C 1.4147 -0.4937 2.9586
H -5.4802 -0.1595 -4.5769
N 0.1851 0.9236 -2.6199
C -2.3934 0.2214 -2.6362
H 4.9832 -0.6540 1.5127
C -1.6696 -0.0623 -1.4816
C -4.5078 0.3044 -4.4245
C 0.3816 -0.3621 0.7284
N -0.5621 1.1652 -3.6609
H 2.1933 -1.6746 5.6454
H -5.1986 2.1789 -4.0534
H 3.1211 -0.1935 5.8498
H -2.0985 -0.5423 -0.6186
C -0.3465 0.3212 -1.5337
C 3.9815 -0.6010 1.9145
H 1.3737 -0.1185 5.6052
N 0.5914 0.1447 -0.5355
H -3.7827 -0.1614 -5.0839